**Reaction energies (computed, isolated molecules, 298.15 K, ±0.017 to 0.03 eV)**

reaction	type	ΔH (eV)	ΔG (eV)
CS(=O)COO + hydrogen, [H][H] = CS(=O)CO + water, O	reduction of the hydroperoxide with hydrogen	-3.328	-3.446
CS(=O)COO + dimethyl sulfide, CSC = CS(=O)CO + dimethyl sulfoxide, CS(C)=O	oxidation of dimethyl sulfide by the hydroperoxide	-2.006	-2.011
CS(=O)COO + chlorine, ClCl = CS(=O)C(Cl)OO + hydrogen chloride, Cl	chlorination of a saturated carbon	-1.174	-1.163
CS(=O)COO + chlorine, ClCl = O=S(CCl)COO + hydrogen chloride, Cl	chlorination of a saturated carbon	-0.984	-0.980
CS(=O)COO = CS(=O)C=O + water, O	loss of water from the hydroperoxide	-2.269	-2.802
N#CCCOO + chlorine, ClCl = N#CCC(Cl)OO + hydrogen chloride, Cl	chlorination of a saturated carbon	-1.326	-1.291
N#CCCOO + dimethyl sulfide, CSC = N#CCCO + dimethyl sulfoxide, CS(C)=O	oxidation of dimethyl sulfide by the hydroperoxide	-1.989	-1.957
N#CCCOO + hydrogen, [H][H] = N#CCCO + water, O	reduction of the hydroperoxide with hydrogen	-3.312	-3.392
N#CCCOO = N#CCC=O + water, O	loss of water from the hydroperoxide	-2.404	-2.882
N#CCCOO + water, O = NC(=O)CCOO	addition of water to the C≡N bond	-0.845	-0.310
N#CCCOO + methane, C = CCC#N + methyl hydroperoxide, COO	exchange of groups with methane	0.194	0.109
N#CCCOO + methane, C = hydrogen cyanide, C#N + CCCOO	exchange of groups with methane	0.390	0.374
N#CCCOO + chlorine, ClCl = N#CC(Cl)COO + hydrogen chloride, Cl	chlorination of a saturated carbon	-0.987	-0.971
N#CCOO + water, O = NC(=O)COO	addition of water to the C≡N bond	-0.952	-0.469
N#CCOO = N#CC=O + water, O	loss of water from the hydroperoxide	-2.247	-2.713
N#CCOO + dimethyl sulfide, CSC = N#CCO + dimethyl sulfoxide, CS(C)=O	oxidation of dimethyl sulfide by the hydroperoxide	-1.970	-1.952
N#CCOO + methane, C = acetonitrile, CC#N + methyl hydroperoxide, COO	exchange of groups with methane	-0.039	-0.097
N#CCOO + chlorine, ClCl = N#CC(Cl)OO + hydrogen chloride, Cl	chlorination of a saturated carbon	-1.086	-1.057
N#CCOO + hydrogen, [H][H] = N#CCO + water, O	reduction of the hydroperoxide with hydrogen	-3.292	-3.387
N#CCOO + methane, C = hydrogen cyanide, C#N + CCOO	exchange of groups with methane	0.181	0.155
N#Cc1ccc(COO)cc1 + water, O = NC(=O)c1ccc(COO)cc1	addition of water to the C≡N bond	-0.767	-0.274
N#Cc1ccc(COO)cc1 + methane, C = hydrogen cyanide, C#N + Cc1ccc(COO)cc1	exchange of groups with methane	0.361	0.316
N#Cc1ccc(COO)cc1 + methane, C = methyl hydroperoxide, COO + Cc1ccc(C#N)cc1	exchange of groups with methane	0.164	0.041
N#Cc1ccc(COO)cc1 + dimethyl sulfide, CSC = N#Cc1ccc(CO)cc1 + dimethyl sulfoxide, CS(C)=O	oxidation of dimethyl sulfide by the hydroperoxide	-1.942	-1.933
N#Cc1ccc(COO)cc1 + chlorine, ClCl = N#Cc1ccc(C(Cl)OO)cc1 + hydrogen chloride, Cl	chlorination of a saturated carbon	-1.363	-1.326
N#Cc1ccc(COO)cc1 + nitric acid, O[N+](=O)[O-] = N#Cc1ccc(COO)c([N+](=O)[O-])c1 + water, O	nitration of the aromatic ring with nitric acid	-1.150	-1.063
N#Cc1ccc(COO)cc1 + nitric acid, O[N+](=O)[O-] = N#Cc1ccc(COO)cc1[N+](=O)[O-] + water, O	nitration of the aromatic ring with nitric acid	-1.006	-0.940
N#Cc1ccc(COO)cc1 + chlorine, ClCl = N#Cc1ccc(COO)cc1Cl + hydrogen chloride, Cl	chlorination of the aromatic ring	-1.174	-1.149
NC(=O)COO + dimethyl sulfide, CSC = NC(=O)CO + dimethyl sulfoxide, CS(C)=O	oxidation of dimethyl sulfide by the hydroperoxide	-2.007	-1.997
NC(=O)COO + methane, C = CCOO + formamide, NC=O	exchange of groups with methane	0.344	0.237
NC(=O)COO + water, O = ammonia, N + O=C(O)COO	hydrolysis of the C(=O)-N bond	0.075	0.110
NC(=O)COO + chlorine, ClCl = NC(=O)C(Cl)OO + hydrogen chloride, Cl	chlorination of a saturated carbon	-1.256	-1.190
NC(=O)COO = NC(=O)C=O + water, O	loss of water from the hydroperoxide	-2.411	-2.871
NC(=O)COO + hydrogen, [H][H] = NC(=O)CO + water, O	reduction of the hydroperoxide with hydrogen	-3.329	-3.432
NC(=O)COO + methane, C = acetamide, CC(N)=O + methyl hydroperoxide, COO	exchange of groups with methane	0.218	0.072
NCCOO + chlorine, ClCl = NCC(Cl)OO + hydrogen chloride, Cl	chlorination of a saturated carbon	-1.428	-1.432
NCCOO + methane, C = ethylamine, CCN + methyl hydroperoxide, COO	exchange of groups with methane	0.317	0.181
NCCOO + methane, C = CCOO + methylamine, CN	exchange of groups with methane	0.267	0.131
NCCOO + hydrogen, [H][H] = ethanolamine, NCCO + water, O	reduction of the hydroperoxide with hydrogen	-3.287	-3.405
NCCOO + chlorine, ClCl = NC(Cl)COO + hydrogen chloride, Cl	chlorination of a saturated carbon	-1.380	-1.403
NCCOO + dimethyl sulfide, CSC = ethanolamine, NCCO + dimethyl sulfoxide, CS(C)=O	oxidation of dimethyl sulfide by the hydroperoxide	-1.965	-1.970
NCCOO = NCC=O + water, O	loss of water from the hydroperoxide	-2.484	-3.004
Nc1ccc(COO)cc1 + nitric acid, O[N+](=O)[O-] = Nc1ccc(COO)c([N+](=O)[O-])c1 + water, O	nitration of the aromatic ring with nitric acid	-1.233	-1.148
Nc1ccc(COO)cc1 + nitric acid, O[N+](=O)[O-] = Nc1ccc(COO)cc1[N+](=O)[O-] + water, O	nitration of the aromatic ring with nitric acid	-1.372	-1.304
Nc1ccc(COO)cc1 = Nc1ccc(C=O)cc1 + water, O	loss of water from the hydroperoxide	-2.721	-3.179
Nc1ccc(COO)cc1 + chlorine, ClCl = Nc1ccc(C(Cl)OO)cc1 + hydrogen chloride, Cl	chlorination of a saturated carbon	-1.415	-1.379
Nc1ccc(COO)cc1 + hydrogen, [H][H] = Nc1ccc(CO)cc1 + water, O	reduction of the hydroperoxide with hydrogen	-3.238	-3.344
Nc1ccc(COO)cc1 + methane, C = methyl hydroperoxide, COO + Cc1ccc(N)cc1	exchange of groups with methane	0.255	0.128
Nc1ccc(COO)cc1 + chlorine, ClCl = Nc1ccc(COO)cc1Cl + hydrogen chloride, Cl	chlorination of the aromatic ring	-1.314	-1.283
Nc1ccc(COO)cc1 + dimethyl sulfide, CSC = Nc1ccc(CO)cc1 + dimethyl sulfoxide, CS(C)=O	oxidation of dimethyl sulfide by the hydroperoxide	-1.916	-1.909
O=C(O)CCOO + methanol, CO = COC(=O)CCOO + water, O	esterification with methanol	-0.228	-0.173
O=C(O)CCOO = O=CCC(=O)O + water, O	loss of water from the hydroperoxide	-2.435	-2.961
O=C(O)CCOO + chlorine, ClCl = O=C(O)C(Cl)COO + hydrogen chloride, Cl	chlorination of a saturated carbon	-1.075	-1.091
O=C(O)CCOO + methane, C = acetic acid, CC(=O)O + CCOO	exchange of groups with methane	0.084	-0.069
O=C(O)CCOO + dimethyl sulfide, CSC = O=C(O)CCO + dimethyl sulfoxide, CS(C)=O	oxidation of dimethyl sulfide by the hydroperoxide	-2.045	-2.043
O=C(O)CCOO + methane, C = propionic acid, CCC(=O)O + methyl hydroperoxide, COO	exchange of groups with methane	0.207	0.065
O=C(O)CCOO = CCOO + carbon dioxide, O=C=O	loss of carbon dioxide	-0.310	-0.810
O=C(O)CCOO + hydrogen, [H][H] = O=C(O)CCO + water, O	reduction of the hydroperoxide with hydrogen	-3.368	-3.478
O=C(O)COO + chlorine, ClCl = O=C(O)C(Cl)OO + hydrogen chloride, Cl	chlorination of a saturated carbon	-1.110	-1.079
O=C(O)COO + dimethyl sulfide, CSC = O=C(O)CO + dimethyl sulfoxide, CS(C)=O	oxidation of dimethyl sulfide by the hydroperoxide	-2.002	-2.005
O=C(O)COO + methane, C = acetic acid, CC(=O)O + methyl hydroperoxide, COO	exchange of groups with methane	0.149	0.008
O=C(O)COO + methane, C = CCOO + formic acid, O=CO	exchange of groups with methane	0.342	0.224
O=C(O)COO + methylamine, CN = CNC(=O)COO + water, O	condensation of the acid with methylamine	-0.325	-0.330
O=C(O)COO = O=CC(=O)O + water, O	loss of water from the hydroperoxide	-2.238	-2.716
O=C(O)COO = methyl hydroperoxide, COO + carbon dioxide, O=C=O	loss of carbon dioxide	-0.245	-0.733
O=C(O)COO + methanol, CO = COC(=O)COO + water, O	esterification with methanol	-0.229	-0.180
O=CCOO + hydrogen, [H][H] = O=CCO + water, O	reduction of the hydroperoxide with hydrogen	-3.366	-3.475
O=CCOO + hydrogen, [H][H] = OCCOO	hydrogenation of the C=O bond	-0.826	-0.481
O=CCOO + methylamine, CN = CN=CCOO + water, O	imine formation with methylamine	-0.288	-0.225
O=CCOO + methane, C = formaldehyde, C=O + CCOO	exchange of groups with methane	0.385	0.291
O=CCOO + hydrogen peroxide, OO = O=C(O)COO + water, O	oxidation of the C(=O)-H group with hydrogen peroxide	-3.846	-3.794
O=CCOO + methanol, CO = COC(O)COO	addition of methanol to the carbonyl group	-0.553	-0.008
O=CCOO + methane, C = acetaldehyde, CC=O + methyl hydroperoxide, COO	exchange of groups with methane	0.153	0.022
O=CCOO = glyoxal, O=CC=O + water, O	loss of water from the hydroperoxide	-2.304	-2.786
OCCCOO + hydrogen, [H][H] = OCCCO + water, O	reduction of the hydroperoxide with hydrogen	-3.244	-3.375
OCCCOO + methane, C = 1-propanol, CCCO + methyl hydroperoxide, COO	exchange of groups with methane	0.331	0.174
OCCCOO = O=CCCO + water, O	loss of water from the hydroperoxide	-2.537	-3.042
OCCCOO + chlorine, ClCl = OOCCC(O)Cl + hydrogen chloride, Cl	chlorination of a saturated carbon	-1.436	-1.472
OCCCOO = C=CCOO + water, O	loss of water	0.486	-0.056
OCCCOO = O=CCCOO + hydrogen, [H][H]	loss of hydrogen from the alcohol	0.820	0.419
OCCCOO + chlorine, ClCl = OCC(Cl)COO + hydrogen chloride, Cl	chlorination of a saturated carbon	-1.248	-1.278
OCCCOO + methane, C = CCCOO + methanol, CO	exchange of groups with methane	0.330	0.177
OCCOO + hydrogen, [H][H] = ethylene glycol, OCCO + water, O	reduction of the hydroperoxide with hydrogen	-3.283	-3.371
OCCOO + chlorine, ClCl = OOCC(O)Cl + hydrogen chloride, Cl	chlorination of a saturated carbon	-1.368	-1.337
OCCOO + chlorine, ClCl = OCC(Cl)OO + hydrogen chloride, Cl	chlorination of a saturated carbon	-1.423	-1.389
OCCOO + dimethyl sulfide, CSC = ethylene glycol, OCCO + dimethyl sulfoxide, CS(C)=O	oxidation of dimethyl sulfide by the hydroperoxide	-1.961	-1.936
OCCOO = O=CCO + water, O	loss of water from the hydroperoxide	-2.540	-2.994
OCCOO = O=CCOO + hydrogen, [H][H]	loss of hydrogen from the alcohol	0.826	0.481
OCCOO + methane, C = CCOO + methanol, CO	exchange of groups with methane	0.272	0.175
OCCOO + methane, C = ethanol, CCO + methyl hydroperoxide, COO	exchange of groups with methane	0.270	0.172